Bond strengths (calculated, isolated molecules, 298.15 K, machine-learned potential, ±0.02 eV)

FC1(S)COCO1

bond	radicals formed	bond dissociation enthalpy (eV)
C-F	fluorine atom ([F]) + S[C]1COCO1	4.881
C-H	FC1(S)CO[CH]O1 + hydrogen atom ([H])	4.147
C-H	FC1(S)[CH]OCO1 + hydrogen atom ([H])	4.131
S-H	FC1([S])COCO1 + hydrogen atom ([H])	3.883
C-S	F[C]1COCO1 + sulfanyl radical ([SH])	3.256

2-methoxymethylthiophene (COCc1cccs1)

bond	radicals formed	bond dissociation enthalpy (eV)
C-H	COCc1cc[c]s1 + hydrogen atom ([H])	5.092
C-H	COCc1[c]ccs1 + hydrogen atom ([H])	5.005
C-H	COCc1c[c]cs1 + hydrogen atom ([H])	5.004
C-C	[CH2]OC + [c]1cccs1	4.515
C-H	[CH2]OCc1cccs1 + hydrogen atom ([H])	4.195
C-O	methyl radical ([CH3]) + [O]Cc1cccs1	3.686
C-H	CO[CH]c1cccs1 + hydrogen atom ([H])	3.602
C-O	methoxy radical (C[O]) + [CH2]c1cccs1	3.049

CC(=O)CCCCS

bond	radicals formed	bond dissociation enthalpy (eV)
C-H	CC(=O)C[CH]CCS + hydrogen atom ([H])	4.259
C-H	CC(=O)CC[CH]CS + hydrogen atom ([H])	4.231
C-H	[CH2]C(=O)CCCCS + hydrogen atom ([H])	4.179
C-H	CC(=O)CCC[CH]S + hydrogen atom ([H])	4.087
C-H	CC(=O)[CH]CCCS + hydrogen atom ([H])	3.989
C-C	[CH2]CC(C)=O + [CH2]CS	3.837
S-H	CC(=O)CCCC[S] + hydrogen atom ([H])	3.759
C-C	methyl radical ([CH3]) + O=[C]CCCCS	3.671
C-C	[CH2]C(C)=O + [CH2]CCS	3.644
C-C	acetyl radical (C[C]=O) + [CH2]CCCS	3.637
C-C	[CH2]CCC(C)=O + [CH2]S	3.619
C-S	[CH2]CCCC(C)=O + sulfanyl radical ([SH])	3.242

N#CC(CCN)CCO

bond	radicals formed	bond dissociation enthalpy (eV)
C-C	[C]#N + NCC[CH]CCO	5.059
O-H	N#CC(CCN)CC[O] + hydrogen atom ([H])	4.613
N-H	N#CC(CC[NH])CCO + hydrogen atom ([H])	4.335
C-H	N#CC([CH]CN)CCO + hydrogen atom ([H])	4.329
C-H	N#CC([CH]CO)CCN + hydrogen atom ([H])	4.281
C-O	[CH2]CC(C#N)CCN + hydroxyl radical ([OH])	4.102
C-H	N#CC(C[CH]O)CCN + hydrogen atom ([H])	4.067
C-H	N#CC(C[CH]N)CCO + hydrogen atom ([H])	3.984
C-C	[CH2]C(C#N)CCN + [CH2]O	3.845
C-H	N#C[C](CCN)CCO + hydrogen atom ([H])	3.755
C-N	[CH2]CC(C#N)CCO + amino radical ([NH2])	3.729
C-C	[CH2]C(C#N)CCO + [CH2]N	3.640
C-C	N#C[CH]CCN + [CH2]CO	3.621
C-C	N#C[CH]CCO + [CH2]CN	3.603